Computed positions (Å), a relaxed molecule. Atoms in the order of the SMILES, hydrogens last

NC/C=C/C=C/C=C/Br:

N1: at (-1.204, 2.633, 2.733)
C2: at (-1.331, 1.190, 2.522)
C3: at (-1.145, 0.877, 1.074)
C4: at (-0.229, 0.018, 0.605)
C5: at (-0.047, -0.277, -0.800)
C6: at (0.873, -1.141, -1.270)
C7: at (1.047, -1.420, -2.679)
C8: at (1.962, -2.281, -3.132)
Br9: at (2.189, -2.644, -4.961)
H10: at (-0.257, 2.928, 2.532)
H11: at (-1.388, 2.868, 3.700)
H12: at (-2.340, 0.907, 2.827)
H13: at (-0.632, 0.587, 3.113)
H14: at (-1.789, 1.408, 0.381)
H15: at (0.423, -0.497, 1.305)
H16: at (-0.696, 0.238, -1.501)
H17: at (1.523, -1.658, -0.573)
H18: at (0.403, -0.904, -3.381)
H19: at (2.637, -2.832, -2.495)